# Reaction enthalpies from bond strengths, calculated (gas phase, 298.15 K, bond dissociation enthalpies in kcal/mol, machine-learned potential, ±0.4 kcal/mol)

CC=C=CSC + Cl → CC=C=CCl + CS: ΔH 9.8 kcal/mol
  broken: C-S in CC=C=CSC 64.0, Cl-H in Cl 103.0
  formed: C-Cl in CC=C=CCl 71.1, S-H in CS 86.1